Conformers (computed, gas phase, atoms numbered as in the SMILES, hydrogens last, ±0.4 kJ/mol)

O=C(O)C[C@@H](C(=O)NCC1CC1)[N+](=O)[O-]

conformer: shape | relative energy (kJ/mol)
- 1: O1-C2-O3-H16 -1°; O1-C2-C4-C5 24°; C2-C4-C5-C6 71°; C4-C5-C6-O7 -2°; C5-C6-N8-C9 -177°; hydrogen bond N8-H···O15 2.17 Å | 0.0
- 2: O1-C2-O3-H16 -1°; O1-C2-C4-C5 22°; C2-C4-C5-C6 72°; C4-C5-C6-O7 -3°; C5-C6-N8-C9 -178°; hydrogen bond N8-H···O15 2.18 Å | 1.0
- 3: O1-C2-O3-H16 -1°; O1-C2-C4-C5 160°; C2-C4-C5-C6 179°; C4-C5-C6-O7 -12°; C5-C6-N8-C9 -177°; hydrogen bond N8-H···O15 2.09 Å | 4.8
- 4: O1-C2-O3-H16 0°; O1-C2-C4-C5 5°; C2-C4-C5-C6 80°; C4-C5-C6-O7 84°; C5-C6-N8-C9 174°; hydrogen bond N8-H···O1 2.24 Å | 7.6
- 5: O1-C2-O3-H16 3°; O1-C2-C4-C5 -155°; C2-C4-C5-C6 65°; C4-C5-C6-O7 -4°; C5-C6-N8-C9 -175°; hydrogen bond N8-H···O14 2.14 Å | 8.0

O=C(O)CNC(=O)[C@@H](C[N+](=O)[O-])C(F)(F)F

- 1: O1-C2-O3-H17 0°; O1-C2-C4-N5 1°; C2-C4-N5-C6 178°; C4-N5-C6-O7 0°; N5-C6-C8-C9 154° | 0.0
- 2: O1-C2-O3-H17 -1°; O1-C2-C4-N5 5°; C2-C4-N5-C6 66°; C4-N5-C6-O7 20°; N5-C6-C8-C9 91°; hydrogen bond N5-H···O12 2.13 Å | 3.5
- 3: O1-C2-O3-H17 -1°; O1-C2-C4-N5 7°; C2-C4-N5-C6 75°; C4-N5-C6-O7 9°; N5-C6-C8-C9 -177° | 7.7
- 4: O1-C2-O3-H17 1°; O1-C2-C4-N5 -176°; C2-C4-N5-C6 71°; C4-N5-C6-O7 13°; N5-C6-C8-C9 100° | 10.2
- 5: O1-C2-O3-H17 0°; O1-C2-C4-N5 1°; C2-C4-N5-C6 -171°; C4-N5-C6-O7 -4°; N5-C6-C8-C9 -68° | 14.4

O=C[C@@H](Cc1ccccc1)C(=O)NCS

- 1: O1-C2-C3-C4 -125°; C2-C3-C4-C5 70°; C3-C4-C5-C6 88°; C2-C3-C11-O12 173°; C3-C11-N13-C14 180°; hydrogen bond N13-H···O1 1.92 Å | 0.0
- 2: O1-C2-C3-C4 -120°; C2-C3-C4-C5 77°; C3-C4-C5-C6 98°; C2-C3-C11-O12 176°; C3-C11-N13-C14 -169°; hydrogen bond N13-H···O1 1.92 Å | 1.2
- 3: O1-C2-C3-C4 174°; C2-C3-C4-C5 -60°; C3-C4-C5-C6 114°; C2-C3-C11-O12 -126°; C3-C11-N13-C14 -173°; hydrogen bond N13-H···O1 2.11 Å | 4.3
- 4: O1-C2-C3-C4 172°; C2-C3-C4-C5 -61°; C3-C4-C5-C6 113°; C2-C3-C11-O12 -124°; C3-C11-N13-C14 -170°; hydrogen bond N13-H···O1 2.13 Å | 9.0

C#C[C@@H](C)C(=O)O

- 1: C2-C3-C5-O6 -114°; C3-C5-O7-H13 -179° | 0.0
- 2: C2-C3-C5-O6 128°; C3-C5-O7-H13 -178° | 2.2
- 3: C2-C3-C5-O6 -22°; C3-C5-O7-H13 177° | 2.8
- 4: C2-C3-C5-O6 -177°; C3-C5-O7-H13 -2° | 6.9

C#C[C@@H](CC(C)(C)C)C(=O)O

- 1: C2-C3-C4-C5 -159°; C3-C4-C5-C6 -175°; C2-C3-C9-O10 -88°; C3-C9-O11-H25 -177° | 0.0
- 2: C2-C3-C4-C5 -81°; C3-C4-C5-C6 60°; C2-C3-C9-O10 -109°; C3-C9-O11-H25 -178° | 4.1
- 3: C2-C3-C4-C5 -84°; C3-C4-C5-C6 175°; C2-C3-C9-O10 124°; C3-C9-O11-H25 -178° | 4.7
- 4: C2-C3-C4-C5 -84°; C3-C4-C5-C6 176°; C2-C3-C9-O10 -178°; C3-C9-O11-H25 -2° | 8.2
- 5: C2-C3-C4-C5 71°; C3-C4-C5-C6 -173°; C2-C3-C9-O10 -14°; C3-C9-O11-H25 179° | 9.7

C#C[C@@H](Cc1ccc([N+](=O)[O-])cc1)C(=O)O

- 1: C2-C3-C4-C5 -172°; C3-C4-C5-C6 81°; C7-C8-N9-O10 -180°; C2-C3-C14-O15 -94°; C3-C14-O16-H25 -178° | 0.0
- 2: C2-C3-C4-C5 62°; C3-C4-C5-C6 92°; C7-C8-N9-O10 0°; C2-C3-C14-O15 -167°; C3-C14-O16-H25 178° | 2.3
- 3: C2-C3-C4-C5 -64°; C3-C4-C5-C6 -83°; C7-C8-N9-O10 -179°; C2-C3-C14-O15 -109°; C3-C14-O16-H25 -178° | 2.6
- 4: C2-C3-C4-C5 -179°; C3-C4-C5-C6 79°; C7-C8-N9-O10 0°; C2-C3-C14-O15 111°; C3-C14-O16-H25 179° | 4.3